## Dissociation curves (computed, isolated molecules, molecules kept rigid in the shapes that they have in contact, zero with the same shapes far apart, from a machine-learned potential, ±0.1 kcal/mol)

### O=C(S)[C@@H]1CO1 and N#Cc1ccccc1 (benzonitrile), C···N

distance (Å),energy (kcal/mol)
2.88,-3.1
3.08,-5.7
3.28,-6.2
3.48,-5.9
3.68,-5.3
3.98,-4.3
4.28,-3.4
4.78,-2.3
5.28,-1.6
6.28,-0.8
7.28,-0.5
9.28,-0.2

### CO/C=C/CS and CBr (bromomethane), S···Br

distance (Å),energy (kcal/mol)
4.03,-3.0
4.23,-4.0
4.43,-4.3
4.63,-4.1
4.83,-3.7
5.13,-3.1
5.43,-2.4
5.93,-1.6
6.43,-1.0
7.43,-0.4
8.43,-0.2
10.43,-0.1